## Reaction enthalpies from bond strengths, computed (gas phase, 298.15 K, bond dissociation enthalpies in kJ/mol, ±2 kJ/mol)

FCC1CC=CCC1 + water (O) → OC1CC=CCC1 + fluoromethane (CF); broken C-C in FCC1CC=CCC1 381.8, O-H in water (O) 496.4; formed C-O in OC1CC=CCC1 400.2, C-H in fluoromethane (CF) 422.7; ΔH 878.2 - 822.9 = 55.3 kJ/mol